## Bond strengths (computed, gas phase, 298.15 K, ±0.5 kcal/mol)

### C1CC2CCCC23CNC3C1

bond	radicals formed	bond dissociation enthalpy (kcal/mol)
C-H	[CH]1CC2CCCC23CNC3C1 + [H]	99.8
C-H	[CH]1CCC2NCC23CCCC13 + [H]	98.8
C-H	C1C[C]2CCCC23CNC3C1 + [H]	95.3
C-H	[CH]1CCC23CNC2CCCC13 + [H]	96.7
C-H	[CH]1CC2CCCC3NCC23C1 + [H]	96.9
C-H	[CH]1CCC2CCCC3NCC123 + [H]	95.3
C-H	[CH]1NC2CCCC3CCCC132 + [H]	94.7
N-H	C1CC2CCCC23C[N]C3C1 + [H]	94.4
C-H	C1C[C]2NCC23CCCC3C1 + [H]	93.9
C-H	[CH]1CCC2CCCC23CNC13 + [H]	98.5

### C1CC2CCNC2C1

bond	radicals formed	bond dissociation enthalpy (kcal/mol)
C-H	[CH]1CC2CCNC2C1 + [H]	99.7
C-H	[CH]1CCC2NCCC12 + [H]	98.2
C-H	C1C[C]2CCNC2C1 + [H]	98.9
C-H	[CH]1CNC2CCCC12 + [H]	99.8
C-H	[CH]1CC2CCCC2N1 + [H]	91.6
N-H	C1CC2CC[N]C2C1 + [H]	93.6
C-H	C1C[C]2NCCC2C1 + [H]	93.2
C-H	[CH]1CCC2CCNC12 + [H]	99.6